Conformers, computed (isolated molecules, atoms numbered as in the SMILES, hydrogens last, ±0.1 kcal/mol)

CCCc1nnncc1Nc1cc2c(cc1OC)CCCC2:

conformer: shape | relative energy (kcal/mol)
1: C1-C2-C3-C4 178°; C2-C3-C4-N5 101°; C8-C9-N10-C11 -3°; C9-N10-C11-C12 -44°; C15-C16-O17-C18 1° | 0.00
2: C1-C2-C3-C4 64°; C2-C3-C4-N5 -103°; C8-C9-N10-C11 -4°; C9-N10-C11-C12 51°; C15-C16-O17-C18 0° | 0.15
3: C1-C2-C3-C4 -71°; C2-C3-C4-N5 -11°; C8-C9-N10-C11 -1°; C9-N10-C11-C12 48°; C15-C16-O17-C18 0° | 0.34
4: C1-C2-C3-C4 64°; C2-C3-C4-N5 -104°; C8-C9-N10-C11 3°; C9-N10-C11-C12 -123°; C15-C16-O17-C18 3° | 1.45
5: C1-C2-C3-C4 -70°; C2-C3-C4-N5 -14°; C8-C9-N10-C11 1°; C9-N10-C11-C12 -122°; C15-C16-O17-C18 3° | 1.79

NCc1cc(S(N)(=O)=O)c2ncncc2c1:

1: H17-N1-C2-C3 168°; N1-C2-C3-C4 166°; C4-C5-S6-N7 128°; C5-S6-N7-H22 83° | 0.00
2: H17-N1-C2-C3 68°; N1-C2-C3-C4 50°; C4-C5-S6-N7 128°; C5-S6-N7-H22 84° | 0.54
3: H17-N1-C2-C3 -69°; N1-C2-C3-C4 -53°; C4-C5-S6-N7 127°; C5-S6-N7-H22 -146° | 0.56
4: H17-N1-C2-C3 54°; N1-C2-C3-C4 71°; C4-C5-S6-N7 127°; C5-S6-N7-H22 -146° | 0.71
5: H17-N1-C2-C3 65°; N1-C2-C3-C4 -67°; C4-C5-S6-N7 128°; C5-S6-N7-H22 -147° | 0.73

NS(=O)(=O)c1ccc(Cl)cc1Br:

1: H13-N1-S2-O3 45°; N1-S2-C5-C6 119° | 0.00
2: H13-N1-S2-O3 -6°; N1-S2-C5-C6 119° | 0.47
3: H13-N1-S2-O3 -3°; N1-S2-C5-C6 0° | 2.84

O=N[C@@H](CB(O)O)c1ccc(F)cc1:

1: O1-N2-C3-C4 112°; N2-C3-C4-B5 -175°; C3-C4-B5-O6 29°; C4-B5-O6-H18 178°; C4-B5-O7-H19 3° | 0.00
2: O1-N2-C3-C4 109°; N2-C3-C4-B5 -179°; C3-C4-B5-O6 59°; C4-B5-O6-H18 1°; C4-B5-O7-H19 -180° | 1.18
3: O1-N2-C3-C4 -1°; N2-C3-C4-B5 45°; C3-C4-B5-O6 -140°; C4-B5-O6-H18 7°; C4-B5-O7-H19 178° | 1.74
4: O1-N2-C3-C4 -5°; N2-C3-C4-B5 45°; C3-C4-B5-O6 -140°; C4-B5-O6-H18 -177°; C4-B5-O7-H19 178° | 4.04